**Vibrations, calculated (gas phase, harmonic)**

**Nc1ccc([C@H]2CCO2)cc1, C9H11NO**

Frequencies (harmonic, cm-1): 32, 81, 96, 196, 222, 274, 324, 390, 410, 417, 533, 557, 634, 647, 686, 736, 785, 829, 833, 850, 882, 941, 949, 967, 976, 1018, 1032, 1040, 1087, 1114, 1143, 1176, 1193, 1218, 1246, 1257, 1275, 1305, 1324, 1351, 1354, 1397, 1473, 1494, 1537, 1561, 1635, 1657, 1675, 3018, 3039, 3087, 3101, 3152, 3165, 3171, 3182, 3197, 3566, 3668
Zero-point energy: 485.4 kJ/mol
Entropy at 298.15 K (vibrations below 60 cm^-1 counted as 60): 407.0 J/(mol K)
Rotational constants (GHz): 3.512, 0.585, 0.539

**O=C[C@H]1CCO1, C4H6O2**

Frequencies (harmonic, cm-1): 45, 89, 232, 371, 583, 765, 793, 879, 918, 963, 1008, 1051, 1099, 1124, 1171, 1222, 1260, 1266, 1348, 1370, 1401, 1504, 1539, 1781, 2950, 3032, 3061, 3107, 3114, 3169
Zero-point energy: 252.5 kJ/mol
Entropy at 298.15 K (vibrations below 60 cm^-1 counted as 60): 327.9 J/(mol K)
Rotational constants (GHz): 8.384, 2.753, 2.368

**Br/C=C/[C@H]1C[C@H]1Br, C5H6Br2**

Frequencies (harmonic, cm-1): 48, 114, 131, 210, 282, 296, 413, 475, 604, 739, 792, 825, 849, 926, 961, 1017, 1068, 1078, 1124, 1168, 1215, 1246, 1298, 1311, 1395, 1485, 1672, 3147, 3162, 3185, 3211, 3214, 3243
Zero-point energy: 250.6 kJ/mol
Entropy at 298.15 K (vibrations below 60 cm^-1 counted as 60): 388.0 J/(mol K)
Rotational constants (GHz): 2.549, 0.359, 0.323

**Br/C=C\[C@H]1C[C@H]1Br, C5H6Br2**

Frequencies (harmonic, cm-1): 25, 118, 122, 222, 299, 380, 500, 550, 605, 661, 730, 826, 847, 923, 942, 1016, 1067, 1072, 1128, 1145, 1215, 1256, 1297, 1319, 1405, 1485, 1677, 3147, 3165, 3186, 3212, 3236, 3243
Zero-point energy: 251.4 kJ/mol
Entropy at 298.15 K (vibrations below 60 cm^-1 counted as 60): 383.3 J/(mol K)
Rotational constants (GHz): 3.576, 0.349, 0.334